## Electron affinities of radicals, computed (gas phase, 298.15 K, ±2 kJ/mol)

radical,anion,electron affinity (kJ/mol)
[O]B(O)CP,[O-]B(O)CP,306.4
[CH2]C(=O)Oc1cocn1,[CH2-]C(=O)Oc1cocn1,216.5
CC(=C=O)c1ccc([NH])cc1,CC(=C=O)c1ccc([NH-])cc1,158.9
COC(=O)[C]1CNCCC1CN,COC(=O)[C-]1CNCCC1CN,150.5
COC(=O)C1C[N]CCC1CN,COC(=O)C1C[N-]CCC1CN,114.2
COC(=O)C1CNCCC1C[NH],COC(=O)C1CNCCC1C[NH-],92.4
CN(C)[CH]C(=O)c1cccc(CO)c1,CN(C)[CH-]C(=O)c1cccc(CO)c1,146.5
CN(C)CC(=O)c1cccc(C[O])c1,CN(C)CC(=O)c1cccc(C[O-])c1,234.2